## Conformers (computed, gas phase, atoms numbered as in the SMILES, hydrogens last, from a machine-learned potential, ±0.1 kcal/mol)

### OB(O)[C@@H]1[C@@H]2C[C@@H](CO[C@@H]3SCCC[C@@H]3S)[C@@H]21

conformer,shape,relative energy (kcal/mol)
1,H18-O1-B2-O3 0°; O1-B2-O3-H19 -179°; O1-B2-C4-C5 46°; C6-C7-C8-O9 52°; C7-C8-O9-C10 -178°; O9 on C10 axial; S16 on C15 equatorial,0.00
2,H18-O1-B2-O3 0°; O1-B2-O3-H19 177°; O1-B2-C4-C5 -40°; C6-C7-C8-O9 171°; C7-C8-O9-C10 -180°,3.10
3,H18-O1-B2-O3 179°; O1-B2-O3-H19 -180°; O1-B2-C4-C5 129°; C6-C7-C8-O9 169°; C7-C8-O9-C10 -177°,5.37
4,H18-O1-B2-O3 0°; O1-B2-O3-H19 0°; O1-B2-C4-C5 39°; C6-C7-C8-O9 51°; C7-C8-O9-C10 178°,5.70
5,H18-O1-B2-O3 0°; O1-B2-O3-H19 0°; O1-B2-C4-C5 -142°; C6-C7-C8-O9 -72°; C7-C8-O9-C10 176°,7.60

### OB(O)C1[C@@H]2CCCC[C@@H]12

conformer,shape,relative energy (kcal/mol)
1,H11-O1-B2-O3 178°; O1-B2-O3-H12 0°; O1-B2-C4-C5 32°,0.00
2,H11-O1-B2-O3 0°; O1-B2-O3-H12 0°; O1-B2-C4-C5 43°,1.90
3,H11-O1-B2-O3 -179°; O1-B2-O3-H12 178°; O1-B2-C4-C5 -49°,2.18

### OB(O)[C@@H]1[C@@H]2CCCC[C@@H]21

conformer,shape,relative energy (kcal/mol)
1,H11-O1-B2-O3 180°; O1-B2-O3-H12 179°; O1-B2-C4-C5 126°,0.00
2,H11-O1-B2-O3 1°; O1-B2-O3-H12 1°; O1-B2-C4-C5 121°,2.04

### OB(O)[C@H]1[C@@H]2CCCC[C@@H]21

conformer,shape,relative energy (kcal/mol)
1,H11-O1-B2-O3 180°; O1-B2-O3-H12 180°; O1-B2-C4-C5 143°,0.00
2,H11-O1-B2-O3 0°; O1-B2-O3-H12 0°; O1-B2-C4-C5 145°,0.09
3,H11-O1-B2-O3 0°; O1-B2-O3-H12 0°; O1-B2-C4-C5 -34°,3.60

### OB(O)[C@@H]1C[C@@H](C#C[C@]23COCC[C@H]2C3)[C@@H]1CCCn1cnnn1

conformer,shape,relative energy (kcal/mol)
1,H25-O1-B2-O3 178°; O1-B2-O3-H26 -1°; O1-B2-C4-C5 4°; C6-C16-C17-C18 -180°; C16-C17-C18-C19 176°,0.00
2,H25-O1-B2-O3 -179°; O1-B2-O3-H26 177°; O1-B2-C4-C5 -168°; C6-C16-C17-C18 -172°; C16-C17-C18-C19 -51°; hydrogen bond O1-H···N24 2.17 Å,0.34
3,H25-O1-B2-O3 -2°; O1-B2-O3-H26 2°; O1-B2-C4-C5 19°; C6-C16-C17-C18 63°; C16-C17-C18-C19 -173°,1.22
4,H25-O1-B2-O3 0°; O1-B2-O3-H26 0°; O1-B2-C4-C5 20°; C6-C16-C17-C18 55°; C16-C17-C18-C19 60°,2.02
5,H25-O1-B2-O3 1°; O1-B2-O3-H26 0°; O1-B2-C4-C5 18°; C6-C16-C17-C18 70°; C16-C17-C18-C19 -175°,2.52

### OB(O)[C@@H]1C[C@H](C#Cc2nnco2)S1

conformer,shape,relative energy (kcal/mol)
1,H15-O1-B2-O3 176°; O1-B2-O3-H16 -2°; O1-B2-C4-C5 108°,0.00
2,H15-O1-B2-O3 3°; O1-B2-O3-H16 -175°; O1-B2-C4-C5 -151°,1.15
3,H15-O1-B2-O3 -18°; O1-B2-O3-H16 2°; O1-B2-C4-C5 -34°; hydrogen bond O1-H···N10 2.25 Å,2.17
4,H15-O1-B2-O3 -178°; O1-B2-O3-H16 -174°; O1-B2-C4-C5 -150°,4.24
5,H15-O1-B2-O3 -4°; O1-B2-O3-H16 4°; O1-B2-C4-C5 6°,4.52